Calculated proton affinities of C=CCC(C)(C)SC (gas phase, 298.15 K, from a machine-learned potential, ±0.02 eV):

ion formed: atom, proton affinity (eV)
C=CCC(C)(C)[SH+]C: S, 9.051